Calculated electron affinities of radicals (isolated molecules, 298.15 K, from a machine-learned potential, ±0.03 eV):

radical                                  anion                                    electron affinity (eV)
O=[N+]([O-])C1=C[N]c2cc(-c3ccccc3)ccc21  O=[N+]([O-])c1c[n-]c2cc(-c3ccccc3)ccc12  3.565
O=[N+]([O-])C1=C[N]c2cc(Cl)ccc21         O=[N+]([O-])c1c[n-]c2cc(Cl)ccc12         3.729
O=[N+]([O-])C1=C[N]c2cc(C(F)(F)F)ccc21   O=[N+]([O-])c1c[n-]c2cc(C(F)(F)F)ccc12   3.967